Geometry (computed, gas phase, Å, at the energy minimum)

24
C8H8N6OS
H 0.486 0.500 -0.585
C -2.294 -0.728 -0.572
H -0.136 -2.420 0.046
H -1.662 -2.302 -1.849
H -0.424 1.016 1.553
H -0.514 -0.673 2.038
N 2.736 0.252 0.863
H -1.070 -0.718 -2.311
C -1.271 -1.365 -1.454
N 1.697 2.418 0.626
C 1.747 -0.551 0.770
C 0.423 -0.342 0.106
S -3.444 0.460 1.271
N -4.363 -0.129 -0.020
N 2.145 3.543 -0.022
C 0.014 -1.603 -0.665
C 2.618 1.530 0.373
C -1.993 -0.110 0.614
H 1.894 -1.521 1.243
O 3.606 2.000 -0.371
N 3.229 3.353 -0.613
H 0.816 -1.903 -1.340
C -0.617 0.008 1.188
N -3.622 -0.715 -0.890
SMILES: C(=N/c1nnno1)/[C@H]1CCc2nnsc2C1

17
C6H6N2O2S
H -3.342 1.623 2.316
C 2.398 0.272 -1.864
C 1.281 -0.161 -0.949
H -2.178 0.335 2.711
H -0.171 -2.779 0.550
N 0.492 0.807 -0.494
S -1.501 1.744 0.884
N -0.766 -0.819 0.707
C -2.684 0.859 1.908
C 0.046 -1.768 0.232
C -0.504 0.429 0.321
H -3.256 0.156 1.311
O 2.436 1.584 -2.086
H 1.767 -2.254 -1.005
C 1.107 -1.496 -0.617
H 1.700 1.975 -1.584
O 3.176 -0.506 -2.342
SMILES: CSc1nccc(C(=O)O)n1

38
C12H19N7
C -2.779 -1.445 -0.933
H -4.222 -3.474 -3.733
C -3.259 -0.852 -2.099
H -0.257 -1.221 -1.573
N 0.018 2.640 -1.522
C 1.291 0.086 3.700
H -2.765 -0.821 1.099
C -2.185 -0.639 0.194
H -0.409 3.425 -1.977
N -0.515 1.433 -1.570
C 2.359 1.191 1.853
C -3.314 -3.481 -1.778
C 0.113 -0.768 -0.646
N 1.558 0.058 2.272
H -0.759 -1.954 0.750
N -2.799 -2.773 -0.775
C 3.775 2.144 0.021
H -3.337 -4.557 -1.661
H 3.316 1.131 2.378
N -3.778 -1.558 -3.104
H 0.829 1.023 4.040
C 1.409 1.513 -0.445
H 2.938 0.165 0.090
H -2.250 0.421 -0.042
H 3.973 2.171 -1.049
H 1.908 2.160 2.122
H 0.629 -0.738 3.962
C 2.637 1.183 0.349
C 0.353 0.686 -0.880
H 1.058 -1.244 -0.392
H 3.525 3.156 0.335
H -3.205 0.222 -2.224
H 2.224 -0.043 4.249
N -0.795 -0.976 0.488
H 4.683 1.835 0.536
H 0.673 0.029 1.774
N 1.164 2.754 -0.875
C -3.805 -2.879 -2.931
SMILES: CNC[C@H](C)c1n[nH]nc1CNCc1cnccn1

16
C4H8O3Si
C 0.435 -1.334 -1.884
H 1.924 -0.939 0.943
C 0.311 -1.305 -0.388
H 0.170 -0.349 -2.269
C 1.211 -0.346 0.366
H -2.811 2.384 0.529
H -0.382 -0.111 2.657
Si 0.196 0.673 1.559
H 1.774 0.298 -0.309
O -0.479 -2.000 0.215
H -0.226 -2.087 -2.299
O -1.192 1.390 -0.720
H 1.468 -1.535 -2.169
C -1.199 1.429 0.489
H 0.985 1.796 2.098
O -2.185 2.035 1.181
SMILES: CC(=O)C[SiH2]C(=O)O